# Electron affinities of radicals (calculated, isolated molecules, 298.15 K, ±0.5 kcal/mol)

radical: anion | electron affinity (kcal/mol)
[O]CCC1=CC(C2CO2)C1: [O-]CCC1=CC(C2CO2)C1 | 50.6